Calculated positions (Å) and forces (eV/Å, ±0.009), distorted molecules. Atoms in the order of the SMILES, hydrogens last

## C#CCC(=O)C(=O)CN

Energy above the relaxed shape: 0.25 eV

atom,x (Å),y (Å),z (Å),Fx (eV/Å),Fy (eV/Å),Fz (eV/Å)
C1,1.77,2.36,-2.85,-1.72,-1.28,1.02
C2,0.91,1.74,-2.26,1.35,0.97,-0.49
C3,-0.08,1.06,-1.47,-1.03,-0.42,0.07
C4,0.46,0.27,-0.28,-0.28,0.89,-0.65
O5,1.61,0.27,0.06,0.74,-0.11,0.17
C6,-0.55,-0.48,0.52,-3.13,-0.44,0.44
O7,-1.76,-0.48,0.21,2.35,0.11,0.25
C8,-0.07,-1.21,1.76,0.30,-1.51,-1.02
N9,-1.07,-1.94,2.52,-1.69,-0.13,-0.66
H10,2.48,2.80,-3.47,0.78,0.56,-0.55
H11,-0.62,0.33,-2.09,0.04,0.10,0.07
H12,-0.89,1.73,-1.12,0.54,-0.33,-0.05
H13,0.68,-1.94,1.38,-0.28,0.48,0.29
H14,0.49,-0.53,2.38,0.15,0.34,0.41
H15,-1.65,-2.60,1.91,1.33,1.36,0.92
H16,-1.78,-1.27,2.86,0.56,-0.58,-0.21

## CC(=O)[C@@H](CN)CCCl

Energy above the relaxed shape: 7.14 eV

atom,x (Å),y (Å),z (Å),Fx (eV/Å),Fy (eV/Å),Fz (eV/Å)
C1,-2.26,-1.09,0.85,-2.53,6.13,-5.77
C2,-1.18,-1.06,-0.23,2.62,-1.17,7.76
O3,-0.87,-2.09,-0.79,-0.65,0.70,-1.88
C4,-0.03,-0.04,0.47,1.94,-9.01,0.57
C5,1.32,-0.69,0.04,3.03,-3.68,1.14
N6,1.71,-0.69,-1.39,-9.73,1.05,0.90
C7,-0.24,1.07,-0.21,-1.94,10.74,-4.86
C8,0.90,2.15,-0.04,-1.68,-5.06,2.65
Cl9,1.20,2.48,1.63,-0.06,0.56,1.87
H10,-3.02,-1.61,0.44,-2.96,-2.46,-0.94
H11,-2.26,-1.14,1.83,1.81,-1.00,4.51
H12,-2.84,0.06,0.84,1.54,-2.65,-0.35
H13,-0.02,-0.10,1.63,-0.64,0.28,-1.94
H14,2.23,-0.24,0.58,-1.57,-0.83,-0.12
H15,1.22,-2.10,0.36,0.39,4.09,-0.15
H16,0.68,-1.26,-1.71,4.66,1.61,-0.08
H17,2.53,-1.08,-1.64,2.96,-2.24,-0.57
H18,-0.28,0.96,-1.40,0.00,-0.14,2.50
H19,-1.27,1.62,0.10,2.19,-1.15,-0.76
H20,1.82,1.81,-0.32,2.14,-1.07,-1.63
H21,0.64,2.97,-0.47,-1.52,5.32,-2.87

## C=CO[C@@H](/C=C/O)c1ccc(Cl)cc1

Energy above the relaxed shape: 1.05 eV

atom,x (Å),y (Å),z (Å),Fx (eV/Å),Fy (eV/Å),Fz (eV/Å)
C1,-2.45,1.36,0.88,-0.12,0.36,-0.05
C2,-1.88,1.99,-0.14,-0.74,3.81,-1.12
O3,-0.96,1.51,-1.02,-0.27,0.50,0.09
C4,-0.59,0.13,-0.88,0.01,-0.17,0.04
C5,0.12,-0.26,-2.13,-0.04,0.00,-0.01
C6,-0.38,-1.17,-2.96,0.01,0.02,0.00
O7,0.20,-1.62,-4.10,0.00,0.01,0.02
C8,0.29,-0.09,0.34,-0.01,0.02,0.02
C9,0.27,-1.32,0.98,-0.02,0.01,-0.03
C10,1.10,-1.57,2.07,0.02,-0.04,0.03
C11,1.95,-0.56,2.51,0.01,0.04,-0.01
Cl12,2.98,-0.85,3.87,0.00,-0.01,0.01
C13,1.97,0.68,1.89,-0.03,-0.03,-0.02
C14,1.14,0.91,0.80,0.01,-0.02,0.02
H15,-2.21,0.35,1.18,0.05,0.00,-0.06
H16,-3.19,1.89,1.46,-0.01,-0.01,0.01
H17,-2.20,3.32,-0.46,1.08,-4.54,1.08
H18,-1.50,-0.46,-0.78,0.01,0.01,0.00
H19,1.07,0.22,-2.33,0.02,0.01,-0.01
H20,-1.32,-1.66,-2.78,-0.01,0.00,0.00
H21,1.03,-1.16,-4.24,0.00,0.00,0.00
H22,-0.39,-2.11,0.63,0.00,0.00,0.00
H23,1.09,-2.53,2.57,0.00,0.02,-0.02
H24,2.64,1.45,2.25,0.00,0.00,0.00
H25,1.14,1.87,0.31,0.00,0.02,0.00

## CC(C)CC(=O)/N=C/S

Energy above the relaxed shape: 0.24 eV

atom,x (Å),y (Å),z (Å),Fx (eV/Å),Fy (eV/Å),Fz (eV/Å)
C1,-2.42,0.53,-1.10,-0.87,-1.05,-1.49
C2,-1.35,0.56,-0.10,0.39,2.30,1.70
C3,-1.73,-0.22,1.15,0.24,-1.22,0.26
C4,-0.03,0.12,-0.67,0.97,0.59,0.51
C5,1.18,0.34,0.23,-0.76,1.67,0.79
O6,1.17,1.08,1.22,0.06,-1.11,-1.22
N7,2.37,-0.25,-0.28,-0.22,-0.15,0.19
C8,3.18,-0.60,0.63,0.78,-0.33,-1.07
S9,4.72,-1.33,0.24,0.06,0.02,1.14
H10,-2.17,1.13,-1.99,-0.17,-0.08,0.25
H11,-3.39,0.84,-0.72,0.05,0.33,0.13
H12,-2.59,-0.51,-1.45,0.17,0.44,0.01
H13,-1.23,1.65,0.23,0.03,-1.32,-0.38
H14,-1.87,-1.30,0.88,0.20,0.85,0.30
H15,-0.95,-0.15,1.94,-0.54,-0.06,-0.53
H16,-2.69,0.11,1.56,0.17,0.10,-0.07
H17,0.19,0.62,-1.62,0.00,-0.04,0.08
H18,-0.04,-0.92,-0.88,-0.13,-1.11,-0.41
H19,3.02,-0.47,1.68,-0.23,0.08,0.65
H20,4.56,-1.31,-1.06,-0.22,0.08,-0.85

## COC(=O)[C@H]1CC[C@@H](CCl)CC1

Energy above the relaxed shape: 2.16 eV

atom,x (Å),y (Å),z (Å),Fx (eV/Å),Fy (eV/Å),Fz (eV/Å)
C1,-2.51,-1.77,-2.13,-2.40,-1.62,-3.10
O2,-1.43,-1.90,-1.29,-0.20,1.14,1.49
C3,-1.59,-1.07,-0.25,2.71,1.89,2.21
O4,-2.47,-0.26,0.00,0.43,-1.74,-1.18
C5,-0.32,-1.15,0.66,-0.03,-3.98,1.69
C6,1.08,-1.25,0.00,-3.01,-1.12,-3.52
C7,1.30,0.13,-0.59,1.52,-1.56,-0.02
C8,1.33,1.12,0.49,2.93,4.33,2.10
C9,1.68,2.53,-0.15,1.43,-1.49,4.37
Cl10,2.00,3.84,1.20,-0.38,-1.12,-1.02
C11,0.08,1.27,1.36,-1.11,-3.88,-5.76
C12,-0.27,-0.16,1.81,-2.20,2.04,-0.42
H13,-2.65,-0.74,-2.58,0.42,-1.12,0.52
H14,-2.28,-2.57,-2.95,-0.84,1.65,1.21
H15,-3.49,-2.03,-1.60,1.28,0.28,-0.73
H16,-0.43,-2.22,1.19,-0.13,2.00,-1.01
H17,1.02,-2.07,-0.89,0.25,1.79,2.06
H18,1.86,-1.54,0.65,0.50,-0.22,0.87
H19,0.58,0.40,-1.30,-1.15,0.05,-1.02
H20,2.25,0.04,-1.10,0.31,0.65,-0.18
H21,2.25,0.97,1.17,-1.34,-0.29,-0.81
H22,0.94,2.92,-0.70,-2.98,1.48,-2.09
H23,2.58,2.54,-0.65,1.56,-0.20,-0.96
H24,0.12,1.96,2.07,0.60,2.70,3.19
H25,-0.70,1.63,0.59,0.52,-0.52,1.21
H26,0.44,-0.45,2.52,1.29,-0.74,1.06
H27,-1.23,-0.10,2.34,0.02,-0.37,-0.15

## O=[N+]([O-])Oc1ccc(CO)cc1

Energy above the relaxed shape: 4.65 eV

atom,x (Å),y (Å),z (Å),Fx (eV/Å),Fy (eV/Å),Fz (eV/Å)
O1,-3.40,3.22,0.67,-0.46,-1.28,-0.44
N2,-2.80,2.19,0.43,1.64,6.54,2.85
O3,-3.06,1.21,-0.08,-0.78,-3.85,-1.77
O4,-1.38,2.46,0.97,0.78,-2.67,-2.07
C5,-0.50,1.30,0.53,-3.63,2.62,4.45
C6,-0.40,0.42,1.57,10.33,-4.10,-18.15
C7,0.47,-0.74,1.11,-2.24,3.78,1.11
C8,1.04,-0.84,-0.16,-3.08,1.03,1.20
C9,1.85,-2.04,-0.30,6.17,2.49,-4.16
O10,1.75,-2.50,-1.73,-2.68,-1.43,3.05
C11,0.56,0.15,-1.18,5.44,-4.91,0.87
C12,-0.10,1.20,-0.74,-1.03,2.61,-3.17
H13,-0.79,0.52,2.32,-7.38,1.71,14.75
H14,0.58,-1.37,1.93,0.86,-1.83,0.67
H15,1.86,-2.74,0.53,-0.54,-0.56,-0.23
H16,3.12,-1.64,-0.40,-3.46,-1.08,0.83
H17,0.83,-2.89,-1.61,1.63,0.46,-1.32
H18,1.18,0.06,-2.11,-1.45,0.35,0.40
H19,-0.34,1.91,-1.55,-0.13,0.12,1.14